**Tautomers, computed (gas phase, 298.15 K, ±0.5 to 1 kcal/mol)**

tautomer A	tautomer B	ΔH (A to B) (kcal/mol)	ΔG (A to B) (kcal/mol)	B at equilibrium (%)
CSC1CCSC1C(C)=O	CSC1CCSC1=C(C)O	6.0	6.8	<1
CSC1CCSC1C(C)=O	C=C(O)C1SCCC1SC	10.7	11.7	<1
CSC1Cc2c(Sc3cncc(B(O)O)n3)cc(O)cc21	CSC1CC2=C(Sc3cncc(B(O)O)n3)CC(=O)C=C21	15.4	14.3	<1
CSC1OCCC(C(=O)c2nccc(NC=O)n2)S1	CSC1OCC=C(C(O)=C2NC=CC(=NC=O)N2)S1	27.6	26.9	<1
CSC1OCCC(C(=O)c2nccc(NC=O)n2)S1	CSC1OCC=C(C(=O)C2NC=CC(=NC=O)N2)S1	28.0	28.2	<1
CSC1OCCC(C(=O)c2nccc(NC=O)n2)S1	CSC1OCCC(=C(O)c2nccc(NC=O)n2)S1	1.6	1.8	4
CSC1OCCC(C(=O)c2nccc(NC=O)n2)S1	CSC1OCC=C(C(=O)C2N=C(NC=O)C=CN2)S1	26.6	25.9	<1
CSCC(=O)NCn1ncnn1	CSC=C(O)NCn1ncnn1	19.1	19.0	<1
CSCC(=O)NCn1ncnn1	CSCC(O)=NCn1ncnn1	13.0	12.8	<1
CSCC(=O)Nc1ocnc1NC(C)=O	C=C(O)Nc1ncoc1NC(=O)CSC	26.1	26.6	<1
CSCC(=O)Nc1ocnc1NC(C)=O	CSCC(O)=Nc1ocnc1N=C(C)O	7.6	8.9	<1
CSCC(=O)Nc1ocnc1NC(C)=O	CSCC(O)=Nc1ocnc1NC(C)=O	11.9	12.0	<1
CSCC(=O)Nc1ocnc1NC(C)=O	C=C(O)Nc1ncoc1N=C(O)CSC	33.6	34.2	<1
CSCC(C)(C)CSC1Cc2[nH]ncc2O1	CSCC(C)(C)CSC1Cc2n[nH]cc2O1	-2.4	-2.4	98
CSCC(C)(C)c1cccc(O)c1	CSCC(C)(C)C1=CC=CC(=O)C1	16.7	16.4	<1
CSCC(C)c1ncccc1NCCc1cc(C(F)F)ncn1	CSCC(C)=C1NC=CC=C1NCC=C1C=C(C(F)F)N=CN1	40.4	40.3	<1
CSCC(C)c1ncccc1NCCc1cc(C(F)F)ncn1	CSCC(C)c1ncccc1NCC=C1C=C(C(F)F)N=CN1	12.3	12.5	<1
CSCC(C)c1ncccc1NCCc1cc(C(F)F)ncn1	CSCC(C)c1ncccc1NCC=C1C=C(C(F)F)NC=N1	15.2	14.8	<1
CSCC(C)c1ncccc1NCCc1cc(C(F)F)ncn1	CSCC(C)=C1NC=CC=C1NCCc1cc(C(F)F)ncn1	21.5	21.6	<1
CSCC1(C(F)F)CC(OCc2cccnc2O)NC1[Si](C)(C)C	CSCC1(C(F)F)CC(OCc2ccc[nH]c2=O)NC1[Si](C)(C)C	-0.2	-0.4	66